**Reaction thermochemistry (calculated, isolated molecules, 298.15 K, ±0.6 kcal/mol)**

reaction	ΔH (kcal/mol)
C=Cc1ccc(C=C)nc1 + O (water) -> C=Cc1ccc(CCO)cn1	-7.1
C=Cc1ccc(C=C)nc1 + ClCl (chlorine) -> C=Cc1cc(Cl)c(C=C)cn1 + Cl (hydrogen chloride)	-28.7
C=Cc1ccc(C=O)cn1 + CO (methanol) -> C=Cc1ccc(C(O)OC)cn1	-8.5
C=Cc1ccc(C=O)cn1 + OO (hydrogen peroxide) -> C=Cc1ccc(C(=O)O)cn1 + O (water)	-87.2
C=Cc1ccc(C=O)nc1 + C=CC=C (1,3-butadiene) -> O=Cc1ccc(C2CC=CCC2)cn1	-37.9
C=Cc1ccc(C=O)nc1 + O[N+](=O)[O-] (nitric acid) -> C=Cc1cnc(C=O)c([N+](=O)[O-])c1 + O (water)	-20.4
C=Cc1ccc(CC)cn1 + Cl (hydrogen chloride) -> CCc1ccc(CCCl)nc1	-13.4
C=Cc1ccc(CC)cn1 + Cl (hydrogen chloride) -> CCc1ccc(C(C)Cl)nc1	-14.2
C=Cc1ccc(CN)cn1 + Cl (hydrogen chloride) -> CC(Cl)c1ccc(CN)cn1	-14.2
C=Cc1ccc(CN)cn1 + O (water) -> NCc1ccc(CCO)nc1	-9.4
C=Cc1ccc(CO)cn1 + ClCl (chlorine) -> C=Cc1cc(Cl)c(CO)cn1 + Cl (hydrogen chloride)	-29.8
C=Cc1ccc(Cl)cn1 + Br (hydrogen bromide) -> Clc1ccc(CCBr)nc1	-15.4
C=Cc1ccc(Cl)cn1 + [H][H] (hydrogen) -> CCc1ccc(Cl)cn1	-28.4
C=Cc1ccc(F)cn1 + O (water) -> OCCc1ccc(F)cn1	-8.9
C=Cc1ccc(F)cn1 + Br (hydrogen bromide) -> Fc1ccc(CCBr)nc1	-15.6
C=Cc1ccc(F)nc1 + O[N+](=O)[O-] (nitric acid) -> C=Cc1cnc(F)cc1[N+](=O)[O-] + O (water)	-23.3
C=Cc1ccc(F)nc1 + [H][H] (hydrogen) -> CCc1ccc(F)nc1	-28.4
C=Cc1ccc(N(C)C)nc1 + O (water) -> CN(C)c1ccc(CCO)cn1	-6.6
C=Cc1ccc(N(C)C)nc1 + Cl (hydrogen chloride) -> CN(C)c1ccc(CCCl)cn1	-12.2
C=Cc1ccc(N)nc1 + Br (hydrogen bromide) -> CC(Br)c1ccc(N)nc1	-16.3
C=Cc1ccc(N)nc1 + C (methane) -> C=C (ethylene) + Cc1ccc(N)nc1	7.5